A distorted molecule, calculated positions (bohr) and forces (hartree/bohr, ±0.00018). Atoms in the order of the SMILES, hydrogens last

CO/C(CCl)=N/Cc1ccc(OC)cc1

Energy above the relaxed shape: 0.2314 hartree

{"atoms": ["C", "O", "C", "C", "Cl", "N", "C", "C", "C", "C", "C", "O", "C", "C", "C", "H", "H", "H", "H", "H", "H", "H", "H", "H", "H", "H", "H", "H", "H"],
 "positions": [[-6.012, -6.133, -1.093], [-5.128, -4.285, -2.644], [-2.719, -3.57, -2.544], [-2.097, -1.415, -4.389], [-1.115, -2.568, -7.169], [-1.342, -4.351, -0.926], [1.148, -3.167, -0.976], [1.332, -0.791, 0.428], [0.4, -0.522, 2.813], [0.615, 1.896, 3.783], [2.502, 3.799, 2.931], [2.408, 6.132, 4.218], [3.669, 8.005, 3.261], [3.261, 3.283, 0.533], [2.969, 0.861, -0.653], [-7.637, -6.854, -1.029], [-5.644, -5.683, 1.082], [-4.703, -8.06, -1.099], [-4.388, -0.345, -5.118], [-1.335, 0.077, -3.999], [2.059, -2.983, -2.818], [2.455, -4.83, -0.04], [-0.64, -1.908, 3.555], [-0.139, 2.192, 5.601], [5.92, 7.388, 2.937], [3.845, 9.383, 4.693], [3.072, 8.593, 1.456], [4.653, 4.67, -0.38], [4.177, 0.745, -2.546]],
 "forces": [[0.1995, -0.0284, 0.1034], [-0.0389, 0.0134, -0.0431], [-0.0567, 0.0609, -0.0486], [-0.2101, -0.1248, -0.0557], [0.028, -0.0209, -0.0456], [0.0739, -0.0264, 0.061], [0.0415, -0.0872, 0.0267], [0.0361, -0.0412, -0.0378], [0.0209, 0.0904, -0.0255], [0.0481, 0.0131, 0.0278], [-0.0928, -0.0194, 0.0132], [-0.0439, -0.1081, 0.0194], [0.1245, 0.0163, -0.0259], [0.0726, 0.0239, -0.0322], [0.0302, 0.0689, -0.0232], [-0.1461, -0.0312, -0.0299], [-0.0052, 0.0025, -0.0422], [-0.0246, 0.0474, -0.0102], [0.0614, -0.0348, 0.0304], [0.1027, 0.1546, 0.0636], [-0.0115, 0.0007, -0.0048], [-0.0245, 0.0441, -0.0159], [-0.0424, -0.0477, 0.0336], [-0.0123, 0.0089, 0.0197], [-0.049, 0.0152, 0.0042], [-0.0057, 0.0251, 0.0067], [-0.0131, 0.016, -0.0214], [-0.0238, -0.0209, 0.0097], [-0.0389, -0.0101, 0.0422]]}